Reaction enthalpies from bond strengths (computed, gas phase, 298.15 K, bond dissociation enthalpies in kJ/mol, from a machine-learned potential, ±3 kJ/mol)

CC(C)(C)c1c[nH]c(C(=O)CNO)n1 + Cl (hydrogen chloride) → ONCCl + CC(C)(C)c1c[nH]c(C=O)n1
Broken: C-C in CC(C)(C)c1c[nH]c(C(=O)CNO)n1 353.8, Cl-H in Cl (hydrogen chloride) 431.1
Formed: C-Cl in ONCCl 342.2, C-H in CC(C)(C)c1c[nH]c(C=O)n1 393.7
ΔH = 784.9 - 735.9 = 49.0 kJ/mol